## Enthalpies of isomers (calculated, gas phase, 298.15 K)

### C8H14OSi (±0.5 kcal/mol)

isomer,enthalpy above the lowest of these (kcal/mol)
C[Si](C)(C)C1C=COC=C1,0.0
OCC[C@H]1C=C[C@@H]([SiH3])C=C1,25.4
C[Si](C)(C)C1=C[C@@H]1[C@H]1CO1,51.7

### C17H20N4S (±0.3 kcal/mol)

isomer,enthalpy above the lowest of these (kcal/mol)
CC/C=C(\Nc1ccccc1)[C@@H]1CSCN(C#N)[C@H]1CC#N,0.0
CC/C=C(/Nc1ccccc1)[C@@H]1CSCN(C#N)[C@@H]1CC#N,5.6
CC/C=C(/Nc1ccccc1)[C@@H]1CSCN(C#N)[C@H]1CC#N,2.9
CC/C=C(\Nc1ccccc1)[C@@H]1CSCN(C#N)[C@@H]1CC#N,3.6

### C10H9F3OS (±0.7 kcal/mol)

isomer,enthalpy above the lowest of these (kcal/mol)
O=C(Cc1ccc(F)cc1)SCC(F)F,0.0
FC(F)(F)c1ccc(/C=C\OCS)cc1,14.7
Cc1ccc(C(=S)COC(F)(F)F)cc1,5.1

### C9H12F2N2 (±0.6 kcal/mol)

isomer,enthalpy above the lowest of these (kcal/mol)
CC(C)(C)c1cnc(C(F)F)nc1,4.8
CC(C)(C)c1cc(C(F)F)ncn1,0.0
CC(C)(C)c1nccc(C(F)F)n1,0.4
CC(C)(C)c1ccnc(C(F)F)n1,0.9
CN(C)[C@@H](c1cccnc1)C(F)F,20.1

### C7H10ClNO2 (±0.2 kcal/mol)

isomer,enthalpy above the lowest of these (kcal/mol)
CC(=O)NCC(=O)/C=C/CCl,0.0
CC(=O)NCC(=O)/C=C\CCl,1.6

### C12H11NO (±0.2 kcal/mol)

isomer,enthalpy above the lowest of these (kcal/mol)
C#CCCC(=O)/N=C/c1ccccc1,0.0
C#CCCC(=O)/N=C\c1ccccc1,3.1

### C8H15F3NOP (±0.2 kcal/mol)

isomer,enthalpy above the lowest of these (kcal/mol)
CO[C@@H]1CCN[C@@H]1[P@](C)CC(F)(F)F,0.8
CO[C@@H]1CCN[C@H]1[P@](C)CC(F)(F)F,0.0
CO[C@@H]1CCN[C@H]1[P@@](C)CC(F)(F)F,0.5
CO[C@@H]1CCN[C@@H]1[P@@](C)CC(F)(F)F,0.5

### C13H12N2OS (±0.3 kcal/mol)

isomer,enthalpy above the lowest of these (kcal/mol)
O/N=C\c1ccc(SCc2ccccn2)cc1,2.0
O/N=C/c1ccc(SCc2ccccn2)cc1,0.0